Bond strengths, computed (isolated molecules, 298.15 K, some bonds left out, ±2 kJ/mol):

C=CC(CN)SC#N:

| bond | radicals formed | bond dissociation enthalpy (kJ/mol) |
| --- | --- | --- |
| C-S | C=C[CH]CN + N#C[S] | 247 |
| C-C | C=C[CH]SC#N + [CH2]N | 287 |
| C-H | C=C[C](CN)SC#N + [H] (hydrogen atom) | 358 |
| C-N | [CH2]C(C=C)SC#N + [NH2] (amino radical) | 361 |
| C-C | [CH]=C (vinyl radical) + N#CS[CH]CN | 411 |
| N-H | C=CC(C[NH])SC#N + [H] (hydrogen atom) | 423 |
| C-S | C=CC([S])CN + [C]#N | 430 |
| C-H | C=[C]C(CN)SC#N + [H] (hydrogen atom) | 458 |
| C-H | [CH]=CC(CN)SC#N + [H] (hydrogen atom) | 466 |

C=CC(COC)SC#N:

| bond | radicals formed | bond dissociation enthalpy (kJ/mol) |
| --- | --- | --- |
| C-S | C=C[CH]COC + N#C[S] | 242 |
| C-C | C=C[CH]SC#N + [CH2]OC | 299 |
| C-H | C=C[C](COC)SC#N + [H] (hydrogen atom) | 354 |
| C-O | C=CC(C[O])SC#N + [CH3] (methyl radical) | 355 |
| C-O | [CH2]C(C=C)SC#N + C[O] (methoxy radical) | 356 |
| C-H | C=CC([CH]OC)SC#N + [H] (hydrogen atom) | 388 |
| C-C | [CH]=C (vinyl radical) + COC[CH]SC#N | 408 |
| C-H | [CH2]OCC(C=C)SC#N + [H] (hydrogen atom) | 408 |
| C-S | C=CC([S])COC + [C]#N | 430 |
| C-H | C=[C]C(COC)SC#N + [H] (hydrogen atom) | 463 |
| C-H | [CH]=CC(COC)SC#N + [H] (hydrogen atom) | 469 |

C=CC(O)SC#N:

| bond | radicals formed | bond dissociation enthalpy (kJ/mol) |
| --- | --- | --- |
| C-S | C=C[CH]O + N#C[S] | 221 |
| C-O | C=C[CH]SC#N + [OH] (hydroxyl radical) | 337 |
| C-H | C=C[C](O)SC#N + [H] (hydrogen atom) | 344 |
| C-C | [CH]=C (vinyl radical) + N#CS[CH]O | 404 |
| C-S | C=CC(O)[S] + [C]#N | 426 |
| O-H | C=CC([O])SC#N + [H] (hydrogen atom) | 448 |
| C-H | C=[C]C(O)SC#N + [H] (hydrogen atom) | 464 |
| C-H | [CH]=CC(O)SC#N + [H] (hydrogen atom) | 471 |

C=CC(OC(F)(F)F)SC#N:

| bond | radicals formed | bond dissociation enthalpy (kJ/mol) |
| --- | --- | --- |
| C-S | C=C[CH]OC(F)(F)F + N#C[S] | 216 |
| C-O | C=C[CH]SC#N + [O]C(F)(F)F | 330 |
| C-H | C=C[C](OC(F)(F)F)SC#N + [H] (hydrogen atom) | 360 |
| C-C | [CH]=C (vinyl radical) + N#CS[CH]OC(F)(F)F | 416 |
| C-S | C=CC([S])OC(F)(F)F + [C]#N | 416 |
| C-O | C=CC([O])SC#N + F[C](F)F | 420 |
| C-H | C=[C]C(OC(F)(F)F)SC#N + [H] (hydrogen atom) | 466 |
| C-H | [CH]=CC(OC(F)(F)F)SC#N + [H] (hydrogen atom) | 472 |
| C-F | C=CC(O[C](F)F)SC#N + [F] (fluorine atom) | 533 |

C=CC(SC#N)B(O)O:

| bond | radicals formed | bond dissociation enthalpy (kJ/mol) |
| --- | --- | --- |
| C-S | C=C[CH]B(O)O + N#C[S] | 224 |
| C-H | C=C[C](SC#N)B(O)O + [H] (hydrogen atom) | 332 |
| C-B | C=C[CH]SC#N + O[B]O | 369 |
| C-C | [CH]=C (vinyl radical) + N#CS[CH]B(O)O | 373 |
| C-S | C=CC([S])B(O)O + [C]#N | 423 |
| C-H | C=[C]C(SC#N)B(O)O + [H] (hydrogen atom) | 445 |
| C-H | [CH]=CC(SC#N)B(O)O + [H] (hydrogen atom) | 465 |
| O-H | C=CC(SC#N)B([O])O + [H] (hydrogen atom) | 484 |
| B-O | C=CC([B]O)SC#N + [OH] (hydroxyl radical) | 630 |

C=CC(SC#N)C(=O)O:

| bond | radicals formed | bond dissociation enthalpy (kJ/mol) |
| --- | --- | --- |
| C-S | C=C[CH]C(=O)O + N#C[S] | 204 |
| C-C | C=C[CH]SC#N + O=[C]O | 305 |
| C-H | C=C[C](SC#N)C(=O)O + [H] (hydrogen atom) | 340 |
| C-C | [CH]=C (vinyl radical) + N#CS[CH]C(=O)O | 374 |
| C-S | C=CC([S])C(=O)O + [C]#N | 423 |
| C-O | C=CC([C]=O)SC#N + [OH] (hydroxyl radical) | 455 |
| C-H | C=[C]C(SC#N)C(=O)O + [H] (hydrogen atom) | 463 |
| O-H | C=CC(SC#N)C([O])=O + [H] (hydrogen atom) | 467 |
| C-H | [CH]=CC(SC#N)C(=O)O + [H] (hydrogen atom) | 470 |

C=CC(SC#N)C(=O)OC:

| bond | radicals formed | bond dissociation enthalpy (kJ/mol) |
| --- | --- | --- |
| C-S | C=C[CH]C(=O)OC + N#C[S] | 207 |
| C-C | C=C[CH]SC#N + CO[C]=O | 312 |
| C-H | C=C[C](SC#N)C(=O)OC + [H] (hydrogen atom) | 339 |
| C-C | [CH]=C (vinyl radical) + COC(=O)[CH]SC#N | 375 |
| C-O | C=CC(SC#N)C([O])=O + [CH3] (methyl radical) | 379 |
| C-H | [CH2]OC(=O)C(C=C)SC#N + [H] (hydrogen atom) | 419 |
| C-O | C=CC([C]=O)SC#N + C[O] (methoxy radical) | 421 |
| C-S | C=CC([S])C(=O)OC + [C]#N | 425 |
| C-H | C=[C]C(SC#N)C(=O)OC + [H] (hydrogen atom) | 460 |
| C-H | [CH]=CC(SC#N)C(=O)OC + [H] (hydrogen atom) | 470 |

C=CC(SC#N)C(C)(C)C:

| bond | radicals formed | bond dissociation enthalpy (kJ/mol) |
| --- | --- | --- |
| C-S | C=C[CH]C(C)(C)C + N#C[S] | 238 |
| C-C | C=C[CH]SC#N + C[C](C)C (tert-butyl radical) | 299 |
| C-C | C=CC(SC#N)[C](C)C + [CH3] (methyl radical) | 356 |
| C-H | C=C[C](SC#N)C(C)(C)C + [H] (hydrogen atom) | 357 |
| C-C | [CH]=C (vinyl radical) + CC(C)(C)[CH]SC#N | 404 |
| C-H | [CH2]C(C)(C)C(C=C)SC#N + [H] (hydrogen atom) | 427 |
| C-S | C=CC([S])C(C)(C)C + [C]#N | 428 |
| C-H | C=[C]C(SC#N)C(C)(C)C + [H] (hydrogen atom) | 452 |
| C-H | [CH]=CC(SC#N)C(C)(C)C + [H] (hydrogen atom) | 469 |